Electron affinities of radicals (calculated, gas phase, 298.15 K, ±0.6 kcal/mol)

radical	anion	electron affinity (kcal/mol)
[O]C(=O)C(Br)Cc1ccc(F)cc1	O=C([O-])C(Br)Cc1ccc(F)cc1	93.5
O=C(O)[C](Br)Cc1ccc(F)cc1	O=C(O)[C-](Br)Cc1ccc(F)cc1	51.9
COC(=O)[CH]OC(=S)CC(F)(F)F	COC(=O)[CH-]OC(=S)CC(F)(F)F	55.5
O=C1[N]C(c2ccc([N+](=O)[O-])cc2)C1Br	O=C1[N-]C(c2ccc([N+](=O)[O-])cc2)C1Br	89.2
O=C1NC(c2ccc([N+](=O)[O-])cc2)[C]1Br	O=C1NC(c2ccc([N+](=O)[O-])cc2)[C-]1Br	60.4
CC1[N]C2CCCC2(C)CCO1	CC1[N-]C2CCCC2(C)CCO1	31.5
O=S(=O)([N]c1cccc(N=Nc2nn[nH]n2)c1)c1ccnnc1	O=S(=O)([N-]c1cccc(N=Nc2nn[nH]n2)c1)c1ccnnc1	90.7
O=S(=O)(Nc1cccc(N=NC2=N[N]N=N2)c1)c1ccnnc1	O=S(=O)(Nc1cccc(N=Nc2nn[n-]n2)c1)c1ccnnc1	104.2
CC([NH])CN	CC([NH-])CN	24.6
CC(N)C[NH]	CC(N)C[NH-]	21.6
CC(C)C1C[C](S(C)(=O)=O)CO1	CC(C)C1C[C-](S(C)(=O)=O)CO1	48.4
[CH2]S(=O)(=O)C1COC(C(C)C)C1	[CH2-]S(=O)(=O)C1COC(C(C)C)C1	55.0
O=C([N]C1CCCS1)c1ncns1	O=C([N-]C1CCCS1)c1ncns1	81.1
[O]c1ccc2ccc(C=O)nc2c1	O=Cc1ccc2ccc([O-])cc2n1	68.4